Bond dissociation enthalpies of CCCC(=O)NCC1CC1 (computed, gas phase, 298.15 K, from a machine-learned potential, ±0.5 kcal/mol)

{"bond": "C-H", "radicals_formed": "CCCC(=O)NCC1[CH]C1 + [H] (hydrogen atom)", "bond_dissociation_enthalpy_kcal_per_mol": 108.9}
{"bond": "N-H", "radicals_formed": "CCCC(=O)[N]CC1CC1 + [H] (hydrogen atom)", "bond_dissociation_enthalpy_kcal_per_mol": 107.9}
{"bond": "C-H", "radicals_formed": "CCCC(=O)NC[C]1CC1 + [H] (hydrogen atom)", "bond_dissociation_enthalpy_kcal_per_mol": 106.6}
{"bond": "C-H", "radicals_formed": "[CH2]CCC(=O)NCC1CC1 + [H] (hydrogen atom)", "bond_dissociation_enthalpy_kcal_per_mol": 101.6}
{"bond": "C-H", "radicals_formed": "C[CH]CC(=O)NCC1CC1 + [H] (hydrogen atom)", "bond_dissociation_enthalpy_kcal_per_mol": 99.5}
{"bond": "C-N", "radicals_formed": "CCC[C]=O + [NH]CC1CC1", "bond_dissociation_enthalpy_kcal_per_mol": 96.8}
{"bond": "C-H", "radicals_formed": "CC[CH]C(=O)NCC1CC1 + [H] (hydrogen atom)", "bond_dissociation_enthalpy_kcal_per_mol": 94.8}
{"bond": "C-H", "radicals_formed": "CCCC(=O)N[CH]C1CC1 + [H] (hydrogen atom)", "bond_dissociation_enthalpy_kcal_per_mol": 93.8}
{"bond": "C-N", "radicals_formed": "CCCC([NH])=O + [CH2]C1CC1", "bond_dissociation_enthalpy_kcal_per_mol": 93.7}
{"bond": "C-C", "radicals_formed": "[CH2]NC(=O)CCC + [CH]1CC1", "bond_dissociation_enthalpy_kcal_per_mol": 92.8}
{"bond": "C-C", "radicals_formed": "[CH3] (methyl radical) + [CH2]CC(=O)NCC1CC1", "bond_dissociation_enthalpy_kcal_per_mol": 90.5}
{"bond": "C-C", "radicals_formed": "[CH2]CC + O=[C]NCC1CC1", "bond_dissociation_enthalpy_kcal_per_mol": 88.0}
{"bond": "C-C", "radicals_formed": "[CH2]C (ethyl radical) + [CH2]C(=O)NCC1CC1", "bond_dissociation_enthalpy_kcal_per_mol": 86.2}